Conformers, computed (isolated molecules, atoms numbered as in the SMILES, hydrogens last, ±0.4 kJ/mol)

**O=C(N[C@@H]1CO[C@@H]2Nc3ccncc3C[C@@H]12)c1ccccc1**

{"conformer": "1", "shape": "O1-C2-N3-C4 -3°; C2-N3-C4-C5 -69°; O1-C2-C17-C18 -158°", "energy_above_the_lowest_kj_per_mol": 0.0}
{"conformer": "2", "shape": "O1-C2-N3-C4 4°; C2-N3-C4-C5 -159°; O1-C2-C17-C18 -23°", "energy_above_the_lowest_kj_per_mol": 0.3}
{"conformer": "3", "shape": "O1-C2-N3-C4 6°; C2-N3-C4-C5 -69°; O1-C2-C17-C18 159°", "energy_above_the_lowest_kj_per_mol": 0.6}
{"conformer": "4", "shape": "O1-C2-N3-C4 3°; C2-N3-C4-C5 -154°; O1-C2-C17-C18 23°", "energy_above_the_lowest_kj_per_mol": 1.7}

**O=C(N[C@@H]1CO[C@@H]2Nc3ccncc3C[C@H]12)c1ccccc1**

{"conformer": "1", "shape": "O1-C2-N3-C4 7°; C2-N3-C4-C5 -149°; O1-C2-C17-C18 -152°", "energy_above_the_lowest_kj_per_mol": 0.0}
{"conformer": "2", "shape": "O1-C2-N3-C4 2°; C2-N3-C4-C5 -157°; O1-C2-C17-C18 19°", "energy_above_the_lowest_kj_per_mol": 1.5}
{"conformer": "3", "shape": "O1-C2-N3-C4 5°; C2-N3-C4-C5 -168°; O1-C2-C17-C18 -20°", "energy_above_the_lowest_kj_per_mol": 16.2}

**O=C(N[C@@H]1CO[C@H]2Nc3ccncc3C[C@@H]21)c1ccccc1**

{"conformer": "1", "shape": "O1-C2-N3-C4 -3°; C2-N3-C4-C5 -160°; O1-C2-C17-C18 22°", "energy_above_the_lowest_kj_per_mol": 0.0}
{"conformer": "2", "shape": "O1-C2-N3-C4 2°; C2-N3-C4-C5 -162°; O1-C2-C17-C18 157°", "energy_above_the_lowest_kj_per_mol": 0.2}
{"conformer": "3", "shape": "O1-C2-N3-C4 0°; C2-N3-C4-C5 58°; O1-C2-C17-C18 -158°", "energy_above_the_lowest_kj_per_mol": 6.4}

**C#CC[C@@H](C=C)S/C=C/C1CC1**

{"conformer": "1", "shape": "C2-C3-C4-C5 63°; C3-C4-C5-C6 -129°; C3-C4-S7-C8 174°; C4-S7-C8-C9 -135°; C8-C9-C10-C11 -146°", "energy_above_the_lowest_kj_per_mol": 0.0}
{"conformer": "2", "shape": "C2-C3-C4-C5 63°; C3-C4-C5-C6 -129°; C3-C4-S7-C8 174°; C4-S7-C8-C9 -144°; C8-C9-C10-C11 83°", "energy_above_the_lowest_kj_per_mol": 4.3}
{"conformer": "3", "shape": "C2-C3-C4-C5 66°; C3-C4-C5-C6 10°; C3-C4-S7-C8 -64°; C4-S7-C8-C9 138°; C8-C9-C10-C11 94°", "energy_above_the_lowest_kj_per_mol": 5.1}
{"conformer": "4", "shape": "C2-C3-C4-C5 -59°; C3-C4-C5-C6 -126°; C3-C4-S7-C8 170°; C4-S7-C8-C9 -140°; C8-C9-C10-C11 88°", "energy_above_the_lowest_kj_per_mol": 6.1}
{"conformer": "5", "shape": "C2-C3-C4-C5 172°; C3-C4-C5-C6 11°; C3-C4-S7-C8 -65°; C4-S7-C8-C9 134°; C8-C9-C10-C11 96°", "energy_above_the_lowest_kj_per_mol": 6.4}